Calculated conformers (gas phase, atoms numbered as in the SMILES, hydrogens last, from a machine-learned potential, ±0.004 eV):

OB(O)[C@@]1(F)CC[C@@H](S)CO1

conformer: shape, ΔE (eV)
1: H12-O1-B2-O3 173°; O1-B2-O3-H13 -175°; O1-B2-C4-F5 144°; C7-C8-S9-H19 77°; B2 on C4 equatorial; F5 on C4 axial; S9 on C8 axial; hydrogen bond O1-H···O11 2.28 Å, 0.000
2: H12-O1-B2-O3 -175°; O1-B2-O3-H13 175°; O1-B2-C4-F5 -28°; C7-C8-S9-H19 -68°; B2 on C4 equatorial; F5 on C4 axial; S9 on C8 axial, 0.012
3: H12-O1-B2-O3 175°; O1-B2-O3-H13 -175°; O1-B2-C4-F5 156°; C7-C8-S9-H19 180°; B2 on C4 equatorial; F5 on C4 axial; S9 on C8 axial, 0.027
4: H12-O1-B2-O3 178°; O1-B2-O3-H13 1°; O1-B2-C4-F5 11°; C7-C8-S9-H19 61°, 0.106
5: H12-O1-B2-O3 2°; O1-B2-O3-H13 -2°; O1-B2-C4-F5 -169°; C7-C8-S9-H19 79°; B2 on C4 equatorial; F5 on C4 axial; S9 on C8 axial, 0.208

C[S@@](=O)C=C=C[C@H]1CO1

1: C1-S2-C4-C5 -115°; C5-C6-C7-C8 151°, 0.000
2: C1-S2-C4-C5 120°; C5-C6-C7-C8 155°, 0.014
3: C1-S2-C4-C5 106°; C5-C6-C7-C8 -62°, 0.031
4: C1-S2-C4-C5 124°; C5-C6-C7-C8 24°, 0.067
5: C1-S2-C4-C5 14°; C5-C6-C7-C8 79°, 0.146

CC(=O)c1cc(C#N)no1

1: C1-C2-C4-C5 -180°, 0.000
2: C1-C2-C4-C5 0°, 0.091

CO/C(Cc1ccc(N)cc1)=N\CCO

1: C1-O2-C3-C4 8°; O2-C3-C4-C5 72°; C3-C4-C5-C6 38°; C7-C8-N9-H23 156°; C3-N12-C13-C14 177°; hydrogen bond O15-H···N12 2.24 Å, 0.000
2: C1-O2-C3-C4 7°; O2-C3-C4-C5 72°; C3-C4-C5-C6 41°; C7-C8-N9-H23 156°; C3-N12-C13-C14 -174°; hydrogen bond O15-H···N12 2.24 Å, 0.005
3: C1-O2-C3-C4 7°; O2-C3-C4-C5 -179°; C3-C4-C5-C6 -78°; C7-C8-N9-H23 28°; C3-N12-C13-C14 172°; hydrogen bond O15-H···N12 2.21 Å, 0.075
4: C1-O2-C3-C4 5°; O2-C3-C4-C5 73°; C3-C4-C5-C6 -141°; C7-C8-N9-H23 26°; C3-N12-C13-C14 90°, 0.114

C#CCC(=O)c1cccc(C2CC2)c1

1: C2-C3-C4-O5 -113°; C3-C4-C6-C7 2°; C9-C10-C11-C12 147°, 0.000
2: C2-C3-C4-O5 112°; C3-C4-C6-C7 -2°; C9-C10-C11-C12 -36°, 0.008
3: C2-C3-C4-O5 -114°; C3-C4-C6-C7 -179°; C9-C10-C11-C12 34°, 0.011
4: C2-C3-C4-O5 115°; C3-C4-C6-C7 177°; C9-C10-C11-C12 -129°, 0.041
5: C2-C3-C4-O5 114°; C3-C4-C6-C7 179°; C9-C10-C11-C12 57°, 0.051

CCc1cnc(Cc2ccccc2)nc1

1: C1-C2-C3-C4 92°; N5-C6-C7-C8 -91°; C6-C7-C8-C9 -83°, 0.000
2: C1-C2-C3-C4 -84°; N5-C6-C7-C8 92°; C6-C7-C8-C9 87°, 0.000
3: C1-C2-C3-C4 -89°; N5-C6-C7-C8 -87°; C6-C7-C8-C9 90°, 0.001